Geometry and vibrations of N#CCC(=O)/C=C\CCl, C6H6ClNO (calculated, isolated molecules, Å, at the energy minimum)

Vibrational wavenumbers, cm⁻¹: 8, 33, 70, 122, 155, 244, 292, 350, 360, 456, 496, 592, 687, 730, 784, 871, 925, 950, 972, 1015, 1057, 1158, 1192, 1234, 1255, 1283, 1304, 1446, 1456, 1475, 1666, 1748, 2301, 3061, 3093, 3138, 3169, 3179, 3195
Zero-point energy: 67.9 kcal/mol
Entropy at 298.15 K (vibrations below 60 cm^-1 counted as 60): 413.7 J/(mol K)
Rotational constants (GHz): 4.064, 0.517, 0.474

15
N#CCC(=O)/C=C\CCl
N 0.52 -3.73 -0.24
C 0.00 -2.82 -0.73
C -0.64 -1.65 -1.33
C -0.64 -0.43 -0.40
O -1.65 0.24 -0.32
C 0.61 -0.13 0.32
C 0.86 1.05 0.90
C -0.05 2.23 0.94
Cl 0.92 3.73 1.01
H -1.66 -1.88 -1.60
H -0.09 -1.38 -2.23
H 1.36 -0.91 0.36
H 1.82 1.18 1.40
H -0.69 2.29 0.08
H -0.67 2.21 1.83